Tautomeric equilibria, calculated (gas phase, 298.15 K, ±0.02 eV)

tautomer A: tautomer B; ΔH (A to B) (eV); ΔG (A to B) (eV); B at equilibrium (%)
CC(CC=C(O)O)OS(=O)(=O)O: CC(CCC(=O)O)OS(=O)(=O)O; -1.205; -1.156; >99
CC(CC=C(O)O)S(C)(=O)=O: CC(CCC(=O)O)S(C)(=O)=O; -0.946; -0.942; >99
CC(CC=C(O)O)=[N+]([O-])O: CC(CCC(=O)O)[N+](=O)[O-]; -1.330; -1.339; >99
CC(CC=C(O)O)[N+](=O)[O-]: CC(CCC(=O)O)[N+](=O)[O-]; -0.980; -1.005; >99
CC(CCC(=O)O)=[N+]([O-])O: CC(CCC(=O)O)[N+](=O)[O-]; -0.519; -0.496; >99
CC(CC=C(O)O)c1ccccc1: CC(CCC(=O)O)c1ccccc1; -1.062; -1.075; >99
CC(CCC(C)(C)C)=C(O)O: CC(CCC(C)(C)C)C(=O)O; -1.120; -1.082; >99
CC(CCC(C)(C)C)=C(N)O: CC(CCC(C)(C)C)C(N)=O; -1.047; -1.066; >99
CC(CCC(C)(C)C)C(=N)O: CC(CCC(C)(C)C)C(N)=O; -0.500; -0.534; >99
CC(CCC(C)(C)C)=[N+]([O-])O: CC(CCC(C)(C)C)[N+](=O)[O-]; -0.514; -0.483; >99
CC(CCC(F)(F)F)=C(N)O: CC(CCC(F)(F)F)C(N)=O; -1.033; -1.013; >99
CC(CCC(F)(F)F)C(=N)O: CC(CCC(F)(F)F)C(N)=O; -0.522; -0.521; >99